**Calculated bond dissociation enthalpies of 2-chlorothiophene, Clc1cccs1 (isolated molecules, 298.15 K, ±1.8 kJ/mol)**

bond	radicals formed	bond dissociation enthalpy (kJ/mol)
C-Cl	chlorine atom, [Cl] + [c]1cccs1	409.4
C-H	Clc1[c]ccs1 + hydrogen atom, [H]	490.0
C-H	Clc1c[c]cs1 + hydrogen atom, [H]	482.9
C-H	Clc1cc[c]s1 + hydrogen atom, [H]	492.6